## Calculated bonds broken and formed (gas phase, 298.15 K, bond dissociation enthalpies in kJ/mol, machine-learned potential, ±2 kJ/mol)

C=C(C)COC(C)=N + Cl -> C=C(C)COC(=N)CCl + [H][H]
Broken: C-H in C=C(C)COC(C)=N 402.7, Cl-H in Cl 431.1
Formed: C-Cl in C=C(C)COC(=N)CCl 322.5, H-H in [H][H] 435.4
ΔH = 833.8 - 757.9 = 75.9 kJ/mol